Calculated electron affinities of radicals (isolated molecules, 298.15 K, machine-learned potential, ±2 kJ/mol)

radical: anion, electron affinity (kJ/mol)
[NH]S(=O)(=O)c1cnon1: [NH-]S(=O)(=O)c1cnon1, 393.2